## Geometry of C[C@H]1C[C@H]([N+](=O)[O-])C[C@@H]1C(F)(F)F, C7H10F3NO2 (calculated, isolated molecules, Å, at the energy minimum)

Rotational constants (GHz): 1.370, 0.513, 0.443

23
C[C@H]1C[C@H]([N+](=O)[O-])C[C@@H]1C(F)(F)F
H 1.966 1.839 1.256
C 0.896 -0.360 -0.331
O -3.628 -1.257 -0.537
H -1.806 1.517 0.258
H -0.433 -1.988 0.142
C 2.005 -1.096 0.373
N -2.614 -0.885 0.032
H 1.338 0.058 -1.239
H -0.805 1.626 -1.188
C -1.036 1.008 -0.318
H 1.402 2.404 -0.317
H -0.092 -1.872 -1.584
C 1.080 2.022 0.654
F 3.063 -0.310 0.604
C -1.490 -0.367 -0.818
H -1.902 -0.346 -1.820
C 0.245 0.765 0.481
H 0.493 2.799 1.143
F 2.440 -2.131 -0.361
O -2.438 -0.902 1.241
C -0.268 -1.295 -0.682
H -0.031 0.360 1.457
F 1.615 -1.589 1.554